Computed conformers of N#Cc1ccc([C@H](O)CC(=O)CS)cc1 (gas phase, atoms numbered as in the SMILES, hydrogens last, from a machine-learned potential, ±0.4 kJ/mol)

conformer: shape | ΔE (kJ/mol)
1: C5-C6-C7-O8 -165°; C6-C7-O8-H19 177°; C6-C7-C9-C10 -176°; C7-C9-C10-O11 -14°; C9-C10-C12-S13 -81°; hydrogen bond O8-H···O11 2.05 Å | 0.00
2: C5-C6-C7-O8 -163°; C6-C7-O8-H19 176°; C6-C7-C9-C10 -178°; C7-C9-C10-O11 -8°; C9-C10-C12-S13 -73°; hydrogen bond O8-H···O11 2.07 Å | 6.37
3: C5-C6-C7-O8 -145°; C6-C7-O8-H19 62°; C6-C7-C9-C10 -63°; C7-C9-C10-O11 -50°; C9-C10-C12-S13 65° | 11.12
4: C5-C6-C7-O8 -141°; C6-C7-O8-H19 59°; C6-C7-C9-C10 -71°; C7-C9-C10-O11 -16°; C9-C10-C12-S13 71° | 11.22